Calculated enthalpies of homolysis (isolated molecules, 298.15 K, machine-learned potential, ±0.5 kcal/mol):

CCCSSCCC

| bond | radicals formed | enthalpy of homolysis (kcal/mol) |
| --- | --- | --- |
| C-C | [CH3] + [CH2]CSSCCC | 88.6 |
| C-C | [CH2]C + [CH2]SSCCC | 83.7 |
| C-S | [CH2]CC + CCCS[S] | 59.2 |
| S-S | CCC[S] + CCC[S] | 65.9 |
| C-H | [CH2]CCSSCCC + [H] | 101.6 |
| C-H | C[CH]CSSCCC + [H] | 98.1 |
| C-H | CC[CH]SSCCC + [H] | 94.0 |

CCC1CC(F)CCC1C(=O)O

| bond | radicals formed | enthalpy of homolysis (kcal/mol) |
| --- | --- | --- |
| C-C | [CH3] + [CH2]C1CC(F)CCC1C(=O)O | 89.5 |
| C-C | [CH2]C + O=C(O)C1[CH]CC(F)CC1 | 88.3 |
| C-F | CCC1C[CH]CCC1C(=O)O + [F] | 115.3 |
| C-C | CCC1[CH]CCC(F)C1 + O=[C]O | 91.8 |
| C-O | CCC1CC(F)CCC1[C]=O + [OH] | 109.1 |
| C-H | [CH2]CC1CC(F)CCC1C(=O)O + [H] | 101.7 |
| C-H | C[CH]C1CC(F)CCC1C(=O)O + [H] | 98.8 |
| C-H | CC[C]1CC(F)CCC1C(=O)O + [H] | 98.0 |
| C-H | CCC1[CH]C(F)CCC1C(=O)O + [H] | 100.2 |
| C-H | CCC1C[C](F)CCC1C(=O)O + [H] | 98.5 |
| C-H | CCC1CC(F)[CH]CC1C(=O)O + [H] | 100.6 |
| C-H | CCC1CC(F)C[CH]C1C(=O)O + [H] | 100.2 |
| C-H | CCC1CC(F)CC[C]1C(=O)O + [H] | 91.8 |
| O-H | CCC1CC(F)CCC1C([O])=O + [H] | 109.4 |

CNC(=O)OCC#N

| bond | radicals formed | enthalpy of homolysis (kcal/mol) |
| --- | --- | --- |
| C-N | [CH3] + N#CCOC([NH])=O | 96.7 |
| C-N | C[NH] + N#CCO[C]=O | 104.2 |
| C-O | CN[C]=O + N#CC[O] | 100.1 |
| C-O | CNC([O])=O + [CH2]C#N | 76.9 |
| C-C | [CH2]OC(=O)NC + [C]#N | 114.6 |
| C-H | [CH2]NC(=O)OCC#N + [H] | 94.8 |
| N-H | C[N]C(=O)OCC#N + [H] | 108.4 |
| C-H | CNC(=O)O[CH]C#N + [H] | 89.6 |